Calculated conformers (isolated molecules, atoms numbered as in the SMILES, hydrogens last, ±0.1 kcal/mol)

CC#CC[C@@H](F)C(F)F

conformer: shape | relative energy (kcal/mol)
1: C3-C4-C5-F6 -64°; C4-C5-C7-F8 176° | 0.00
2: C3-C4-C5-F6 68°; C4-C5-C7-F8 69° | 0.41
3: C3-C4-C5-F6 171°; C4-C5-C7-F8 76° | 1.25
4: C3-C4-C5-F6 67°; C4-C5-C7-F8 -58° | 1.95
5: C3-C4-C5-F6 -53°; C4-C5-C7-F8 63° | 2.72

CC#CC[C@@H](F)CC(C)=O

1: C3-C4-C5-F6 -69°; C4-C5-C7-C8 67°; C5-C7-C8-C9 -171° | 0.00
2: C3-C4-C5-F6 -69°; C4-C5-C7-C8 68°; C5-C7-C8-C9 -172° | 0.01
3: C3-C4-C5-F6 176°; C4-C5-C7-C8 178°; C5-C7-C8-C9 113° | 0.39
4: C3-C4-C5-F6 -178°; C4-C5-C7-C8 86°; C5-C7-C8-C9 -140° | 0.52
5: C3-C4-C5-F6 63°; C4-C5-C7-C8 73°; C5-C7-C8-C9 -180° | 1.29

CC#CC[C@@H](F)OC(C)=O

1: C3-C4-C5-F6 175°; C4-C5-O7-C8 156°; C5-O7-C8-C9 179° | 0.00
2: C3-C4-C5-F6 174°; C4-C5-O7-C8 155°; C5-O7-C8-C9 178° | 0.00
3: C3-C4-C5-F6 65°; C4-C5-O7-C8 160°; C5-O7-C8-C9 177° | 0.62
4: C3-C4-C5-F6 -61°; C4-C5-O7-C8 159°; C5-O7-C8-C9 176° | 1.44

CC#CC[C@@H](F)[S@@](C)=O

1: C3-C4-C5-F6 173°; C4-C5-S7-C8 -165° | 0.00
2: C3-C4-C5-F6 64°; C4-C5-S7-C8 -164° | 0.77
3: C3-C4-C5-F6 72°; C4-C5-S7-C8 -62° | 0.88
4: C3-C4-C5-F6 -42°; C4-C5-S7-C8 -66° | 1.70
5: C3-C4-C5-F6 153°; C4-C5-S7-C8 65° | 2.43

CC#CC[C@@H](F)[S@](C)=O

1: C3-C4-C5-F6 68°; C4-C5-S7-C8 175° | 0.00
2: C3-C4-C5-F6 -58°; C4-C5-S7-C8 174° | 0.21
3: C3-C4-C5-F6 -59°; C4-C5-S7-C8 172° | 0.22
4: C3-C4-C5-F6 155°; C4-C5-S7-C8 81° | 0.87
5: C3-C4-C5-F6 68°; C4-C5-S7-C8 84° | 1.71

CC#CC[C@@H](F)SC

1: C3-C4-C5-F6 170°; C4-C5-S7-C8 176° | 0.00
2: C3-C4-C5-F6 64°; C4-C5-S7-C8 175° | 0.20
3: C3-C4-C5-F6 177°; C4-C5-S7-C8 -47° | 0.28
4: C3-C4-C5-F6 -68°; C4-C5-S7-C8 167° | 0.72
5: C3-C4-C5-F6 63°; C4-C5-S7-C8 -56° | 0.89